# Conformers of CCOc1c(SC)cncc1N(C)c1ncno1 (computed, gas phase, atoms numbered as in the SMILES, hydrogens last, ±0.1 kcal/mol)

conformer,shape,energy above the lowest (kcal/mol)
1,C1-C2-O3-C4 -177°; C2-O3-C4-C5 -101°; C4-C5-S6-C7 175°; C10-C11-N12-C13 -110°; C11-N12-C14-N15 -167°,0.00
2,C1-C2-O3-C4 -178°; C2-O3-C4-C5 -94°; C4-C5-S6-C7 -65°; C10-C11-N12-C13 -110°; C11-N12-C14-N15 -168°,0.55
3,C1-C2-O3-C4 179°; C2-O3-C4-C5 -94°; C4-C5-S6-C7 -65°; C10-C11-N12-C13 -125°; C11-N12-C14-N15 -1°,0.88
4,C1-C2-O3-C4 72°; C2-O3-C4-C5 -114°; C4-C5-S6-C7 -63°; C10-C11-N12-C13 -110°; C11-N12-C14-N15 -167°,1.21
5,C1-C2-O3-C4 -74°; C2-O3-C4-C5 -77°; C4-C5-S6-C7 -59°; C10-C11-N12-C13 49°; C11-N12-C14-N15 -175°,1.27